Geometry and vibrations of CC(=O)Nc1cnc(N(C)C)nc1, C8H12N4O, calculated (gas phase, Å, at the energy minimum):

Frequencies (harmonic, cm-1): 14, 45, 54, 71, 106, 119, 130, 142, 200, 243, 299, 351, 390, 416, 419, 489, 521, 529, 535, 617, 636, 662, 769, 809, 856, 949, 972, 995, 1000, 1017, 1051, 1057, 1087, 1131, 1174, 1207, 1230, 1255, 1272, 1300, 1342, 1404, 1418, 1437, 1445, 1453, 1478, 1492, 1495, 1498, 1511, 1517, 1553, 1573, 1605, 1663, 1756, 3002, 3006, 3056, 3101, 3103, 3129, 3133, 3161, 3171, 3173, 3241, 3636
Zero-point energy: 128.2 kcal/mol
Entropy at 298.15 K (vibrations below 60 cm^-1 counted as 60): 490.4 J/(mol K)
Rotational constants (GHz): 2.649, 0.364, 0.323

25
CC(=O)Nc1cnc(N(C)C)nc1 C8H12N4O
C 0.669 -3.257 3.605
C 0.023 -2.572 2.425
O -1.079 -2.884 2.018
N 0.767 -1.565 1.876
C 0.404 -0.716 0.816
C -0.748 -0.836 0.037
N -1.013 0.008 -0.956
C -0.122 0.982 -1.199
N -0.363 1.806 -2.261
C -1.674 1.795 -2.876
C 0.393 3.034 -2.387
N 1.002 1.198 -0.491
C 1.242 0.346 0.493
H 0.230 -2.859 4.519
H 1.747 -3.118 3.644
H 0.438 -4.317 3.554
H 1.662 -1.382 2.295
H -1.465 -1.618 0.227
H -1.592 2.243 -3.864
H -2.403 2.365 -2.292
H -2.031 0.776 -2.967
H 0.018 3.815 -1.717
H 0.308 3.385 -3.413
H 1.435 2.855 -2.151
H 2.150 0.517 1.064